A distorted molecule: calculated positions (Å) and forces (eV/Å, ±0.009); atoms in the order of the SMILES, hydrogens last

## C=C[C@@H](N/C=C/CC(C)=O)N(C)C

Energy above the relaxed shape: 2.669 eV

atom x y z Fx Fy Fz
C1 1.310 3.512 1.156 11.301 7.636 7.418
C2 0.429 2.921 0.617 -7.713 -6.420 -4.492
C3 0.401 1.431 0.475 1.748 -0.856 -0.688
N4 -0.836 0.915 0.850 -2.480 0.719 1.612
C5 -1.024 -0.401 1.213 2.796 -2.141 -0.830
C6 -0.163 -1.457 0.977 -0.644 4.009 -1.420
C7 -0.451 -2.844 1.240 -0.878 -0.239 5.042
C8 -0.687 -3.678 0.096 0.425 -1.219 -2.020
C9 -2.045 -3.539 -0.555 3.480 -3.199 -1.663
O10 0.192 -4.423 -0.330 -0.984 0.470 0.170
N11 0.667 0.967 -0.879 1.768 0.622 -0.884
C12 -0.120 1.564 -1.908 -2.930 0.479 -1.421
C13 2.099 1.176 -1.243 -2.025 -5.935 -0.871
H14 1.413 4.664 1.317 -0.634 -2.097 -0.642
H15 2.232 3.033 1.717 -1.962 0.510 -1.408
H16 -0.416 3.385 0.197 -0.909 0.726 -0.591
H17 1.222 0.928 1.042 -0.313 0.616 0.115
H18 -1.339 1.577 1.451 0.133 -0.670 -0.410
H19 -1.872 -0.675 1.738 -1.910 0.208 0.959
H20 0.659 -1.176 0.324 0.264 -0.502 0.152
H21 -1.370 -2.881 1.978 1.370 -0.025 -1.433
H22 0.378 -3.241 1.859 -0.295 -0.198 -0.519
H23 -2.764 -3.859 0.077 -2.325 -1.464 1.954
H24 -1.999 -4.092 -1.494 -0.320 -0.262 0.268
H25 -2.290 -2.611 -0.794 -0.646 4.426 -0.828
H26 -1.249 1.529 -1.640 1.828 0.084 -0.181
H27 -0.082 0.973 -2.885 0.359 0.710 1.303
H28 0.108 2.654 -2.149 -0.009 -1.100 0.264
H29 2.691 0.623 -0.491 0.099 0.504 -0.576
H30 2.167 0.670 -2.279 0.320 0.385 1.670
H31 2.390 2.107 -1.433 1.088 4.220 -0.052